## Computed conformers (isolated molecules, atoms numbered as in the SMILES, hydrogens last, from a machine-learned potential, ±0.4 kJ/mol)

### CSCNC(=O)[C@H](C)N

conformer	shape	energy above the lowest (kJ/mol)
1	C1-S2-C3-N4 -66°; S2-C3-N4-C5 102°; C3-N4-C5-O6 6°; N4-C5-C7-C8 105°; C5-C7-N9-H20 -81°	0.0
2	C1-S2-C3-N4 66°; S2-C3-N4-C5 -104°; C3-N4-C5-O6 -4°; N4-C5-C7-C8 101°; C5-C7-N9-H20 159°	0.9
3	C1-S2-C3-N4 65°; S2-C3-N4-C5 -103°; C3-N4-C5-O6 -6°; N4-C5-C7-C8 138°; C5-C7-N9-H20 87°	2.4
4	C1-S2-C3-N4 -68°; S2-C3-N4-C5 -95°; C3-N4-C5-O6 -6°; N4-C5-C7-C8 98°; C5-C7-N9-H20 161°	7.8

### CSCNC(=O)[C@H](N)C(=O)O

conformer	shape	energy above the lowest (kJ/mol)
1	C1-S2-C3-N4 -67°; S2-C3-N4-C5 107°; C3-N4-C5-O6 3°; N4-C5-C7-N8 -1°; C5-C7-N8-H19 114°; hydrogen bond N4-H···N8 2.13 Å; hydrogen bond N8-H···O10 2.14 Å; hydrogen bond O11-H···O6 1.76 Å	0.0
2	C1-S2-C3-N4 -62°; S2-C3-N4-C5 104°; C3-N4-C5-O6 7°; N4-C5-C7-N8 174°; C5-C7-N8-H19 5°; hydrogen bond N4-H···O10 2.06 Å; hydrogen bond N8-H···O6 2.06 Å; hydrogen bond O11-H···N8 1.86 Å	1.1
3	C1-S2-C3-N4 66°; S2-C3-N4-C5 80°; C3-N4-C5-O6 13°; N4-C5-C7-N8 175°; C5-C7-N8-H19 2°; hydrogen bond N4-H···O10 2.05 Å; hydrogen bond N8-H···O6 2.07 Å; hydrogen bond O11-H···N8 1.85 Å	2.4
4	C1-S2-C3-N4 66°; S2-C3-N4-C5 -108°; C3-N4-C5-O6 -1°; N4-C5-C7-N8 168°; C5-C7-N8-H19 8°; hydrogen bond N4-H···O10 2.06 Å; hydrogen bond N8-H···O6 2.07 Å; hydrogen bond O11-H···N8 1.87 Å	2.5

### CSCNC(=O)[C@H](N)C(C)C

conformer	shape	energy above the lowest (kJ/mol)
1	C1-S2-C3-N4 66°; S2-C3-N4-C5 -107°; C3-N4-C5-O6 -1°; N4-C5-C7-N8 -17°; C5-C7-N8-H19 -85°; hydrogen bond N4-H···N8 2.13 Å	0.0
2	C1-S2-C3-N4 -64°; S2-C3-N4-C5 103°; C3-N4-C5-O6 6°; N4-C5-C7-N8 -9°; C5-C7-N8-H19 -86°	0.0
3	C1-S2-C3-N4 -66°; S2-C3-N4-C5 105°; C3-N4-C5-O6 4°; N4-C5-C7-N8 14°; C5-C7-N8-H19 -158°; hydrogen bond N4-H···N8 2.14 Å	2.5
4	C1-S2-C3-N4 -67°; S2-C3-N4-C5 104°; C3-N4-C5-O6 3°; N4-C5-C7-N8 19°; C5-C7-N8-H19 -164°	3.2
5	C1-S2-C3-N4 -67°; S2-C3-N4-C5 106°; C3-N4-C5-O6 10°; N4-C5-C7-N8 -154°; C5-C7-N8-H19 76°	6.9

### CSCNC(=O)[C@H](N)C(F)(F)F

conformer	shape	energy above the lowest (kJ/mol)
1	C1-S2-C3-N4 66°; S2-C3-N4-C5 -103°; C3-N4-C5-O6 -6°; N4-C5-C7-N8 -20°; C5-C7-N8-H20 166°	0.0
2	C1-S2-C3-N4 -65°; S2-C3-N4-C5 104°; C3-N4-C5-O6 6°; N4-C5-C7-N8 -14°; C5-C7-N8-H20 165°	1.4
3	C1-S2-C3-N4 66°; S2-C3-N4-C5 -104°; C3-N4-C5-O6 -6°; N4-C5-C7-N8 23°; C5-C7-N8-H20 69°	1.6
4	C1-S2-C3-N4 -67°; S2-C3-N4-C5 105°; C3-N4-C5-O6 2°; N4-C5-C7-N8 27°; C5-C7-N8-H20 -172°	3.7

### CSCNC(=O)[C@H](N)[C@H]1CO1

conformer	shape	energy above the lowest (kJ/mol)
1	C1-S2-C3-N4 65°; S2-C3-N4-C5 -104°; C3-N4-C5-O6 -7°; N4-C5-C7-N8 12°; C5-C7-N8-H19 -159°; hydrogen bond N8-H···O11 2.25 Å	0.0
2	C1-S2-C3-N4 -66°; S2-C3-N4-C5 105°; C3-N4-C5-O6 4°; N4-C5-C7-N8 16°; C5-C7-N8-H19 -158°; hydrogen bond N4-H···N8 2.16 Å; hydrogen bond N8-H···O11 2.25 Å	2.1
3	C1-S2-C3-N4 -67°; S2-C3-N4-C5 104°; C3-N4-C5-O6 6°; N4-C5-C7-N8 -15°; C5-C7-N8-H19 -71°	7.3
4	C1-S2-C3-N4 -60°; S2-C3-N4-C5 107°; C3-N4-C5-O6 9°; N4-C5-C7-N8 -170°; C5-C7-N8-H19 -21°; hydrogen bond N4-H···O11 2.23 Å; hydrogen bond N8-H···O6 2.22 Å	7.6

### CSCNC(=O)[C@H](N)CF

conformer	shape	energy above the lowest (kJ/mol)
1	C1-S2-C3-N4 64°; S2-C3-N4-C5 -104°; C3-N4-C5-O6 -7°; N4-C5-C7-N8 -11°; C5-C7-N8-H18 153°; hydrogen bond N4-H···N8 2.14 Å	0.0
2	C1-S2-C3-N4 -66°; S2-C3-N4-C5 106°; C3-N4-C5-O6 5°; N4-C5-C7-N8 16°; C5-C7-N8-H18 83°; hydrogen bond N4-H···N8 2.16 Å	2.1
3	C1-S2-C3-N4 -65°; S2-C3-N4-C5 105°; C3-N4-C5-O6 6°; N4-C5-C7-N8 -17°; C5-C7-N8-H18 -77°	2.6